# Calculated bond dissociation enthalpies (isolated molecules, 298.15 K, ±0.4 kcal/mol)

## O=[N+]([O-])C1CCCCC1

| bond | radicals formed | bond dissociation enthalpy (kcal/mol) |
| --- | --- | --- |
| C-N | O=[N+][O-] + [CH]1CCCCC1 | 63.4 |
| C-H | O=[N+]([O-])[C]1CCCCC1 + [H] | 94.3 |
| C-H | O=[N+]([O-])C1C[CH]CCC1 + [H] | 99.2 |
| C-H | O=[N+]([O-])C1CC[CH]CC1 + [H] | 99.5 |
| C-H | O=[N+]([O-])C1[CH]CCCC1 + [H] | 99.7 |

## CC(=O)C=O

| bond | radicals formed | bond dissociation enthalpy (kcal/mol) |
| --- | --- | --- |
| C-C | C[C]=O + [CH]=O | 72.4 |
| C-C | [CH3] + O=[C]C=O | 84.5 |
| C-H | CC(=O)[C]=O + [H] | 88.6 |
| C-H | [CH2]C(=O)C=O + [H] | 95.2 |